Bonds broken and formed, computed (isolated molecules, 298.15 K, bond dissociation enthalpies in kJ/mol, ±2 kJ/mol)

COC(=O)NCC(C)C + [H][H] (hydrogen) -> C (methane) + CCCNC(=O)OC
Broken: C-C in COC(=O)NCC(C)C 374.5, H-H in [H][H] (hydrogen) 435.4
Formed: C-H in C (methane) 438.0, C-H in CCCNC(=O)OC 416.4
ΔH = 809.9 - 854.4 = -44.5 kJ/mol

COC(=O)NCC=O + ClCl (chlorine) -> O=CCNC(=O)OCCl + Cl (hydrogen chloride)
Broken: C-H in COC(=O)NCC=O 415.1, Cl-Cl in ClCl (chlorine) 242.0
Formed: C-Cl in O=CCNC(=O)OCCl 339.8, H-Cl in Cl (hydrogen chloride) 431.1
ΔH = 657.1 - 770.9 = -113.8 kJ/mol

COC(=O)NCN(C)C + Cl (hydrogen chloride) -> COC(=O)NC(Cl)N(C)C + [H][H] (hydrogen)
Broken: C-H in COC(=O)NCN(C)C 393.3, Cl-H in Cl (hydrogen chloride) 431.1
Formed: C-Cl in COC(=O)NC(Cl)N(C)C 344.9, H-H in [H][H] (hydrogen) 435.4
ΔH = 824.4 - 780.3 = 44.1 kJ/mol